Bond lengths and angles of C=C[C@H]1C[C@@H]1/C=C\Cl (calculated, isolated molecules, atoms numbered as in the SMILES, hydrogens last):

bond: length (Å)
- C1=C2: 1.333
- C2-C3: 1.480
- C3-C4: 1.492
- C4-C5: 1.511
- C5-C6: 1.465
- C6=C7: 1.332
- C7-Cl8: 1.729
- C5-C3: 1.522

angle: value (degrees)
- C1-C2-C3: 125.4
- C2-C3-C4: 122.0
- C2-C3-C5: 118.8
- C4-C3-C5: 60.2
- C3-C4-C5: 60.9
- C4-C5-C6: 119.2
- C4-C5-C3: 58.9
- C6-C5-C3: 118.9
- C5-C6-C7: 126.6
- C6-C7-Cl8: 123.3